Calculated conformers (gas phase, atoms numbered as in the SMILES, hydrogens last, ±0.1 kcal/mol):

C/N=C(/CBr)OC(F)(F)F:

| conformer | shape | energy above the lowest (kcal/mol) |
| --- | --- | --- |
| 1 | N2-C3-C4-Br5 107°; N2-C3-O6-C7 135°; C3-O6-C7-F8 -43° | 0.00 |
| 2 | N2-C3-C4-Br5 -112°; N2-C3-O6-C7 -98°; C3-O6-C7-F8 55° | 0.32 |
| 3 | N2-C3-C4-Br5 107°; N2-C3-O6-C7 136°; C3-O6-C7-F8 -44° | 0.33 |

C/N=C(\CC#N)C(=O)OC:

| conformer | shape | energy above the lowest (kcal/mol) |
| --- | --- | --- |
| 1 | N2-C3-C4-C5 63°; N2-C3-C7-O8 176°; C3-C7-O9-C10 180° | 0.00 |
| 2 | N2-C3-C4-C5 78°; N2-C3-C7-O8 175°; C3-C7-O9-C10 180° | 0.41 |
| 3 | N2-C3-C4-C5 68°; N2-C3-C7-O8 17°; C3-C7-O9-C10 178° | 2.47 |
| 4 | N2-C3-C4-C5 76°; N2-C3-C7-O8 140°; C3-C7-O9-C10 -15° | 6.88 |

C/N=C(\CC#N)CCF:

| conformer | shape | energy above the lowest (kcal/mol) |
| --- | --- | --- |
| 1 | N2-C3-C4-C5 97°; N2-C3-C7-C8 92°; C3-C7-C8-F9 61° | 0.00 |
| 2 | N2-C3-C4-C5 -136°; N2-C3-C7-C8 -131°; C3-C7-C8-F9 53° | 0.54 |
| 3 | N2-C3-C4-C5 142°; N2-C3-C7-C8 4°; C3-C7-C8-F9 179° | 0.81 |
| 4 | N2-C3-C4-C5 123°; N2-C3-C7-C8 -72°; C3-C7-C8-F9 179° | 1.78 |

C/N=C(/CC#N)COC(C)=O:

| conformer | shape | energy above the lowest (kcal/mol) |
| --- | --- | --- |
| 1 | N2-C3-C4-C5 125°; N2-C3-C7-O8 56°; C3-C7-O8-C9 67°; C7-O8-C9-C10 180° | 0.00 |
| 2 | N2-C3-C4-C5 105°; N2-C3-C7-O8 -135°; C3-C7-O8-C9 78°; C7-O8-C9-C10 -177° | 0.25 |
| 3 | N2-C3-C4-C5 -127°; N2-C3-C7-O8 -133°; C3-C7-O8-C9 77°; C7-O8-C9-C10 180° | 0.74 |
| 4 | N2-C3-C4-C5 126°; N2-C3-C7-O8 152°; C3-C7-O8-C9 -72°; C7-O8-C9-C10 -177° | 0.77 |
| 5 | N2-C3-C4-C5 -121°; N2-C3-C7-O8 173°; C3-C7-O8-C9 83°; C7-O8-C9-C10 180° | 0.82 |

C/N=C(\CC#N)COC(C)=O:

| conformer | shape | energy above the lowest (kcal/mol) |
| --- | --- | --- |
| 1 | N2-C3-C4-C5 96°; N2-C3-C7-O8 -122°; C3-C7-O8-C9 -95°; C7-O8-C9-C10 178° | 0.00 |
| 2 | N2-C3-C4-C5 129°; N2-C3-C7-O8 43°; C3-C7-O8-C9 63°; C7-O8-C9-C10 -178° | 1.44 |
| 3 | N2-C3-C4-C5 80°; N2-C3-C7-O8 -133°; C3-C7-O8-C9 -171°; C7-O8-C9-C10 -178° | 1.52 |
| 4 | N2-C3-C4-C5 -108°; N2-C3-C7-O8 -130°; C3-C7-O8-C9 -175°; C7-O8-C9-C10 -180° | 1.66 |
| 5 | N2-C3-C4-C5 125°; N2-C3-C7-O8 154°; C3-C7-O8-C9 -69°; C7-O8-C9-C10 -176° | 1.77 |

C/N=C(/CC#N)COc1ccccc1:

| conformer | shape | energy above the lowest (kcal/mol) |
| --- | --- | --- |
| 1 | N2-C3-C4-C5 120°; N2-C3-C7-O8 156°; C3-C7-O8-C9 -73°; C7-O8-C9-C10 1° | 0.00 |
| 2 | N2-C3-C4-C5 125°; N2-C3-C7-O8 145°; C3-C7-O8-C9 174°; C7-O8-C9-C10 3° | 0.66 |
| 3 | N2-C3-C4-C5 4°; N2-C3-C7-O8 162°; C3-C7-O8-C9 -76°; C7-O8-C9-C10 -176° | 1.15 |
| 4 | N2-C3-C4-C5 122°; N2-C3-C7-O8 89°; C3-C7-O8-C9 176°; C7-O8-C9-C10 -178° | 1.33 |
| 5 | N2-C3-C4-C5 122°; N2-C3-C7-O8 151°; C3-C7-O8-C9 162°; C7-O8-C9-C10 108° | 1.55 |